**Computed conformers of F[C@H](CC1CCC1)[C@@H]1CO1 (gas phase, atoms numbered as in the SMILES, hydrogens last, ±0.1 kcal/mol)**

conformer: shape | relative energy (kcal/mol)
1: F1-C2-C3-C4 65°; C2-C3-C4-C5 171°; F1-C2-C8-C9 -92° | 0.00
2: F1-C2-C3-C4 176°; C2-C3-C4-C5 -171°; F1-C2-C8-C9 -86° | 0.22
3: F1-C2-C3-C4 64°; C2-C3-C4-C5 -72°; F1-C2-C8-C9 -93° | 0.47
4: F1-C2-C3-C4 -62°; C2-C3-C4-C5 -79°; F1-C2-C8-C9 -99° | 0.77
5: F1-C2-C3-C4 66°; C2-C3-C4-C5 175°; F1-C2-C8-C9 -91° | 0.84